# Electron affinities of radicals (calculated, gas phase, 298.15 K, ±0.5 kcal/mol)

| radical | anion | electron affinity (kcal/mol) |
| --- | --- | --- |
| [CH2]C(=O)c1cc(Br)on1 | [CH2-]C(=O)c1cc(Br)on1 | 55.5 |